Computed conformers of C[Si](C)(CCC(=O)c1nnn[nH]1)n1cccc1/C=N\O (gas phase, atoms numbered as in the SMILES, hydrogens last, from a machine-learned potential, ±0.004 eV):

conformer  shape                                                                                                                           relative energy (eV)
1          C1-Si2-C4-C5 -44°; Si2-C4-C5-C6 -52°; C4-C5-C6-O7 113°; C5-C6-C8-N9 -12°; C1-Si2-N13-C14 1°                                     0.000
2          C1-Si2-C4-C5 84°; Si2-C4-C5-C6 74°; C4-C5-C6-O7 18°; C5-C6-C8-N9 -10°; C1-Si2-N13-C14 146°                                      0.006
3          C1-Si2-C4-C5 -103°; Si2-C4-C5-C6 -171°; C4-C5-C6-O7 -95°; C5-C6-C8-N9 4°; C1-Si2-N13-C14 -18°; hydrogen bond O20-H···N9 2.02 Å  0.080